Calculated geometry (gas phase, Å, at the energy minimum)

40
C14H23NO2
H -1.60 -0.36 3.19
H 3.88 1.99 -0.42
C -3.47 -0.24 0.81
H 0.88 2.38 -3.59
C -1.97 -0.02 1.08
H -2.84 -2.45 3.29
C 2.90 0.45 0.73
H 3.82 -0.35 -1.02
C -1.12 -0.41 -0.12
H -2.62 -2.71 1.55
O 1.85 2.31 -0.58
H 2.06 -1.58 -1.98
H 0.06 1.25 0.17
H -0.26 2.37 -2.22
O -1.33 -1.43 -0.76
C 1.64 1.47 -1.68
C 0.91 0.14 -1.41
C -2.77 -1.95 2.33
C 0.56 1.84 -2.70
H 0.87 -0.15 -3.58
C 1.78 -1.06 -1.07
H -0.77 0.01 -2.91
C -1.62 -0.95 2.27
H 2.59 1.27 -2.19
H -4.01 0.69 0.70
H -4.22 -0.46 2.84
H 3.73 0.38 1.44
H -0.64 -1.42 2.16
H -1.76 1.02 1.34
H 3.03 2.59 1.02
H -3.57 -0.81 -0.11
H 1.19 -1.77 -0.48
C 2.97 1.88 0.19
C -3.98 -1.09 1.98
H -4.86 -1.67 1.73
C 0.27 0.33 -2.81
H 3.45 -1.55 0.18
H 1.99 0.32 1.32
C 3.05 -0.66 -0.31
N -0.07 0.41 -0.38

Structure: O=C(N[C@]12CCCCO[C@@H]1CC2)C1CCCC1